Computed positions (Å) and forces (eV/Å, ±0.009), distorted molecules. Atoms in the order of the SMILES, hydrogens last

# C=C[C@@H](OC/C=C/C1CC1)S(C)(=O)=O

Energy above the relaxed shape: 0.814 eV

30
positions, forces
C -0.210 -2.097 2.855 0.012 0.026 -0.077
C 0.497 -1.021 3.194 -0.067 0.104 0.208
C 0.961 -0.002 2.202 -0.097 -0.235 -0.575
O 0.525 -0.300 0.914 0.010 -0.431 -0.502
C 1.427 0.111 -0.127 0.010 -0.111 -0.024
C 0.866 -0.362 -1.421 0.001 0.006 -0.015
C 0.542 0.471 -2.410 -0.004 -0.012 -0.010
C -0.038 0.082 -3.715 0.023 0.023 0.013
C -0.659 -1.263 -3.931 -0.008 -0.032 -0.009
C -1.537 -0.048 -3.842 -0.031 0.013 0.026
S 0.324 1.627 2.543 1.000 -1.403 10.755
C -1.392 1.495 2.528 -0.779 -0.193 -0.843
O 0.699 1.851 4.060 -1.275 -0.906 -4.888
O 0.812 2.580 1.687 1.281 2.970 -3.879
H -0.523 -2.808 3.606 0.035 0.014 -0.010
H -0.475 -2.284 1.825 -0.022 -0.005 0.000
H 0.766 -0.819 4.222 0.000 0.044 -0.058
H 2.050 0.124 2.255 -0.040 0.100 0.060
H 1.538 1.195 -0.118 0.025 0.006 -0.031
H 2.400 -0.351 0.071 -0.001 0.017 -0.003
H 0.733 -1.432 -1.531 0.012 0.025 0.006
H 0.698 1.536 -2.260 -0.006 0.003 0.000
H 0.451 0.522 -4.574 0.008 -0.003 0.002
H -0.528 -1.724 -4.898 -0.001 0.002 0.011
H -0.683 -1.952 -3.100 0.001 0.009 -0.011
H -2.004 0.318 -4.743 -0.002 -0.002 -0.006
H -2.113 0.081 -2.937 0.014 -0.004 -0.018
H -1.623 1.176 1.516 -0.473 -0.031 -0.071
H -1.754 0.784 3.265 0.245 0.014 -0.036
H -1.788 2.490 2.722 0.129 -0.007 -0.015

# C=C[C@@H](CC(=O)O)OC/C=C/c1ccccc1

Energy above the relaxed shape: 0.655 eV

33
positions, forces
C -2.535 1.913 -1.174 0.963 -0.105 -3.211
C -1.904 1.443 -2.334 -0.361 -3.828 10.183
C -1.100 0.123 -2.140 -0.409 1.158 -1.270
C -1.661 -0.952 -3.063 0.076 -0.112 0.038
C -0.992 -2.311 -2.937 -0.021 0.029 -0.038
O -1.602 -3.343 -2.919 -0.018 -0.050 0.012
O 0.350 -2.291 -2.868 0.011 0.003 0.005
O 0.251 0.358 -2.566 0.147 -0.177 0.071
C 1.026 1.125 -1.636 0.011 -0.012 -0.024
C 1.260 0.389 -0.357 -0.006 0.011 -0.014
C 0.883 0.872 0.831 -0.021 0.024 0.016
C 1.064 0.232 2.139 0.004 -0.022 0.015
C 0.784 0.970 3.292 0.006 0.002 -0.013
C 0.943 0.411 4.555 -0.011 0.019 0.008
C 1.378 -0.902 4.683 0.004 -0.013 0.042
C 1.651 -1.651 3.541 0.006 -0.007 -0.009
C 1.496 -1.092 2.282 -0.007 0.018 -0.015
H -3.123 2.814 -1.266 -0.115 0.086 0.211
H -2.490 1.443 -0.199 0.192 -0.179 -0.251
H -1.941 1.861 -3.191 -0.278 2.834 -5.731
H -1.095 -0.239 -1.107 -0.203 0.353 -0.020
H -2.719 -1.094 -2.864 -0.006 0.002 0.008
H -1.552 -0.614 -4.097 0.014 -0.012 0.004
H 0.632 -1.358 -2.859 0.009 -0.001 -0.001
H 1.962 1.314 -2.159 0.007 0.003 0.007
H 0.534 2.080 -1.443 -0.015 0.003 0.006
H 1.753 -0.574 -0.439 0.009 -0.010 -0.001
H 0.398 1.845 0.854 0.012 -0.018 -0.006
H 0.444 1.992 3.194 -0.003 0.004 0.004
H 0.724 1.000 5.435 0.004 -0.009 -0.008
H 1.499 -1.342 5.662 -0.003 0.006 -0.017
H 1.980 -2.676 3.634 0.000 0.001 0.000
H 1.699 -1.693 1.406 0.001 0.000 0.000

# O=C(O)[C@@H](O)COP(=O)(O)O

Energy above the relaxed shape: 4.894 eV

18
positions, forces
O -3.252 -0.792 0.218 4.719 -4.641 -1.385
C -2.204 -1.519 -0.048 -4.967 2.667 -1.029
O -2.225 -2.766 -0.909 -2.153 4.277 3.093
C -0.808 -0.879 0.310 -6.578 2.127 1.063
O 0.072 -1.642 -0.157 5.033 -4.473 -4.049
C -0.928 0.600 0.044 1.397 1.460 -4.198
O 0.108 1.340 0.732 1.809 -0.463 -1.716
P 1.668 1.172 0.158 -4.890 10.278 6.352
O 2.120 -0.068 0.460 3.777 -9.371 -0.195
O 1.689 2.061 -1.071 3.508 -2.355 -5.446
O 2.384 2.251 1.175 1.053 -1.203 2.579
H -1.308 -2.875 -0.921 2.697 -0.883 -0.408
H -0.835 -0.825 1.311 0.011 -0.572 4.341
H 1.017 -1.506 -0.044 -0.202 0.803 0.592
H -0.755 0.629 -1.184 -0.579 0.698 2.714
H -1.830 1.160 0.355 0.251 -1.261 -0.445
H 2.446 1.575 -1.747 -3.083 2.352 2.402
H 2.748 1.964 2.161 -1.806 0.561 -4.266

# C#CC[C@@H]1C[C@H]1Cc1ccccc1

Energy above the relaxed shape: 0.638 eV

27
positions, forces
C -1.774 -1.548 3.469 -0.479 3.179 -2.295
C -1.898 -0.553 2.726 0.637 -3.142 2.147
C -1.957 0.558 1.780 0.914 -1.414 -0.633
C -1.852 0.100 0.307 -0.639 0.367 1.067
C -2.457 -1.189 -0.184 0.481 -0.711 2.370
C -0.961 -0.998 -0.103 -0.442 0.136 -2.214
C -0.235 -0.846 -1.441 3.194 -0.450 2.400
C 1.046 0.017 -1.208 -1.621 0.222 -0.528
C 1.017 1.380 -1.461 -1.857 1.306 -1.278
C 2.102 2.212 -1.265 1.134 -2.607 0.971
C 3.270 1.618 -0.759 1.742 1.122 0.343
C 3.338 0.243 -0.452 -0.435 1.779 -0.571
C 2.205 -0.503 -0.695 0.429 -2.080 0.534
H -1.732 -2.350 4.155 0.031 -0.209 0.148
H -1.159 1.245 2.017 0.329 0.254 -0.057
H -2.864 1.049 1.956 -1.424 0.903 0.021
H -1.969 0.927 -0.366 0.190 0.277 -0.295
H -2.933 -1.240 -1.109 -0.534 0.146 -1.416
H -2.865 -1.884 0.564 0.098 0.522 -0.299
H -0.468 -1.552 0.647 0.526 -0.394 0.714
H -0.825 -0.387 -2.158 -1.283 0.824 -1.339
H 0.141 -1.809 -1.813 -0.481 0.071 0.052
H 0.102 1.858 -1.929 0.975 -0.791 0.699
H 2.096 3.227 -1.472 -0.195 1.692 -0.433
H 4.192 2.292 -0.616 -1.493 -1.239 -0.150
H 4.240 -0.190 -0.071 0.229 -0.169 0.124
H 2.239 -1.580 -0.480 -0.029 0.406 -0.082